**Geometry, computed (isolated molecules, Å, at the energy minimum)**

**O[C@H]([C@@H]1C[C@H]2CCN[C@H]21)N1CC[C@@H]2CSC[C@H]21, C13H22N2OS**

39
C13H22N2OS
C -1.7436 2.1998 -1.7478
H 1.8930 -0.1399 -3.0946
H -1.3763 1.7632 0.3771
S 1.3529 1.8193 -4.3909
H -0.5217 0.1935 -2.9374
C 0.9885 -0.0310 1.8774
H -2.1038 3.1665 -1.4029
H 1.5825 -2.3616 4.4454
H -1.0981 -0.6238 1.3642
C 0.0967 0.8486 -2.2969
N -0.1295 0.6170 -0.8854
H 0.5867 0.7136 2.5647
H -0.2337 3.6332 -4.1706
H -1.2837 -3.0561 2.2544
C 0.0476 -0.7317 -0.4246
H -1.0840 -1.1150 3.6827
H 0.8738 -2.8409 0.9455
C -0.2692 2.5708 -3.9444
H 2.1881 1.3373 -2.1447
C -0.0644 -0.8254 1.0760
H 2.5347 -1.5584 2.4106
H -0.7127 -1.8256 -1.8676
H 1.1174 -0.6604 4.5994
C 1.5091 0.8456 -2.8396
N -0.3712 -2.8508 2.6409
O -0.9091 -1.6642 -0.9425
C -0.4410 -1.9950 3.8253
C -1.4430 1.2349 -0.5739
C 0.4706 -2.1517 1.6865
H -2.5007 1.7716 -2.4063
C 1.0121 -1.5550 3.9861
H -0.8178 -2.5527 4.6806
C 1.4794 -1.3372 2.5474
C -0.4063 2.2652 -2.4705
H -2.2230 0.4755 -0.4890
H -1.0597 2.1026 -4.5299
H 0.2783 2.9080 -1.9098
H 1.7280 0.4513 1.2403
H 1.0528 -1.0412 -0.7354

Rotational constants (GHz): 1.108, 0.194, 0.187

**NN(c1nnoc1Cl)C(F)F, C3H3ClF2N4O**

14
C3H3ClF2N4O
C 0.0475 0.6939 0.4004
C 0.5407 1.9381 0.1632
H 0.3232 -0.9011 -2.2775
H 1.2894 -1.4151 -1.0497
F -1.6084 -2.0785 -0.9517
N 0.2268 1.6677 2.3243
Cl 0.9555 2.7473 -1.2462
H -1.6956 -1.1072 0.8014
F -0.1317 -2.3337 0.6037
N 0.7556 -0.6284 -1.4060
N -0.2861 -0.3192 -0.4958
O 0.6844 2.5665 1.3306
N -0.1187 0.5941 1.7551
C -0.9824 -1.4247 0.0483

Rotational constants (GHz): 1.643, 0.661, 0.511

**C[S@](=O)[C@H]1COC(=O)[C@H]1CO, C6H10O4S**

21
C6H10O4S
H -0.2888 1.7475 0.0881
C -1.4584 -0.0991 -1.7866
H 0.8319 -1.0355 -2.8385
H 1.7025 0.9321 -1.0650
H -1.1515 -1.0486 0.9196
S 1.0832 -0.4632 1.2813
H 1.2655 0.1618 3.5326
C -0.3743 -0.9090 -1.0892
C 0.4296 0.1442 2.8384
C 0.9503 -0.6650 -1.8215
H -1.7445 1.2676 1.0024
H 0.0461 1.1520 2.6969
O 1.9678 0.6225 0.7701
C -0.4747 -0.4044 0.3546
O -1.8417 0.9417 -1.0070
O -1.9302 -0.3065 -2.8624
C -1.0697 0.9956 0.1958
H -0.3433 -0.5304 3.2018
H -0.6236 -1.9661 -1.1684
H 1.7488 -1.2380 -1.3409
O 1.2752 0.7010 -1.9022

Rotational constants (GHz): 1.753, 0.755, 0.632

**C[S@](=O)[C@H]1COC(=O)[C@@H]1CO, C6H10O4S**

21
C6H10O4S
H 1.2212 1.7240 0.5881
H -2.9748 -1.0031 1.7835
H -2.0522 -1.4349 -0.8281
O 0.5878 0.4917 2.1204
C -0.6772 0.0524 1.9633
S 0.3140 0.6370 -1.7993
H 0.7349 -1.1513 -0.2799
H 2.6310 1.0847 -1.4129
H -1.5427 0.8001 0.1884
C 1.2238 0.6636 0.8426
O -1.3962 -0.1880 2.8934
O -3.1364 -1.1991 0.8528
C -1.8779 -1.3250 0.2415
H -1.3500 -2.2205 0.5915
C 2.0724 0.5151 -2.1524
H 2.2214 0.9482 -3.1378
H 2.3701 -0.5324 -2.1572
O 0.0174 2.0708 -1.5760
C -1.0035 -0.1036 0.4922
C 0.3758 -0.1274 -0.1520
H 2.2412 0.2976 0.9377

Rotational constants (GHz): 1.613, 0.670, 0.542

**C[S@](=O)[C@@H]1COC(=O)[C@@H]1CO, C6H10O4S**

21
C6H10O4S
O -0.5651 1.4615 -2.0727
H 0.0220 -1.2065 -1.4838
H 0.4755 -3.0062 0.2062
O 2.0162 0.0577 1.1672
O -2.6372 1.6050 -1.2395
H -1.7577 -0.6473 -0.0483
C 0.8208 -2.2942 0.9539
C -1.5388 1.1411 -1.1872
H 1.1638 0.5280 -2.6374
H -1.8607 1.2970 1.4154
O 0.0367 1.9388 1.1265
C -0.8825 0.8773 1.1828
C -1.0168 0.1438 -0.1578
C 0.2617 -0.3555 -0.8404
H 0.9076 1.5379 1.2649
H -0.0080 -1.9071 1.5404
H 1.5532 -2.7657 1.6039
H -0.6178 0.1719 1.9732
C 0.6686 0.8301 -1.7193
H 1.2859 1.5420 -1.1736
S 1.6725 -0.9495 0.1256

Rotational constants (GHz): 1.689, 0.732, 0.679

**C#CC/C=C\COC, C7H10O**

18
C7H10O
H 0.6548 -1.0556 2.5199
H -1.7539 2.2535 0.5242
H 2.8365 -3.0217 -0.5040
C 2.2102 -2.3760 0.0596
H -0.0596 0.0163 -1.8231
C -0.7972 -0.8436 0.9701
C -1.5020 0.1395 0.4068
H 0.0540 1.3881 -2.9490
H 1.0298 1.3711 -1.4628
H 1.0028 0.2578 1.4165
C -1.0407 1.5366 0.1201
O -0.9900 1.7962 -1.2717
H -1.2605 -1.8173 1.0765
C 0.6209 -0.7596 1.4694
C 1.5043 -1.6439 0.7061
H -2.5093 -0.0828 0.0739
C 0.0644 1.0988 -1.9023
H -0.0645 1.7424 0.5698

Rotational constants (GHz): 3.232, 1.200, 0.965